Electron affinities of radicals, calculated (isolated molecules, 298.15 K, machine-learned potential, ±2 kJ/mol)

radical: anion; electron affinity (kJ/mol)
- [CH2]C(=O)C(N)C(=O)OCCN: [CH2-]C(=O)C(N)C(=O)OCCN; 244.5
- CC(=O)[C](N)C(=O)OCCN: CC(=O)[C-](N)C(=O)OCCN; 186.5
- CC(=O)C([NH])C(=O)OCCN: CC(=O)C([NH-])C(=O)OCCN; 158.2
- CC(=O)C(N)C(=O)OCC[NH]: CC(=O)C(N)C(=O)OCC[NH-]; 146.6
- [CH2]C(=O)C(N)C(=O)OCF: [CH2-]C(=O)C(N)C(=O)OCF; 238.6
- CC(=O)[C](N)C(=O)OCF: CC(=O)[C-](N)C(=O)OCF; 201.8
- CC(=O)C([NH])C(=O)OCF: CC(=O)C([NH-])C(=O)OCF; 181.4
- [CH2]C(=O)C(N)C(=O)OCN: [CH2-]C(=O)C(N)C(=O)OCN; 222.9
- CC(=O)[C](N)C(=O)OCN: CC(=O)[C-](N)C(=O)OCN; 177.4
- CC(=O)C([NH])C(=O)OCN: CC(=O)C([NH-])C(=O)OCN; 164.6
- [CH2]C(=O)C(N)C(=O)OCN(C)C: [CH2-]C(=O)C(N)C(=O)OCN(C)C; 222.9
- CC(=O)[C](N)C(=O)OCN(C)C: CC(=O)[C-](N)C(=O)OCN(C)C; 177.6
- CC(=O)C([NH])C(=O)OCN(C)C: CC(=O)C([NH-])C(=O)OCN(C)C; 176.4
- [CH2]C(=O)C(N)C(=O)OCO: [CH2-]C(=O)C(N)C(=O)OCO; 235.6
- CC(=O)[C](N)C(=O)OCO: CC(=O)[C-](N)C(=O)OCO; 200.4
- CC(=O)C([NH])C(=O)OCO: CC(=O)C([NH-])C(=O)OCO; 179.5
- [CH2]C(=O)C(N)C(=O)OCS: [CH2-]C(=O)C(N)C(=O)OCS; 222.0
- CC(=O)[C](N)C(=O)OCS: CC(=O)[C-](N)C(=O)OCS; 205.7
- CC(=O)C([NH])C(=O)OCS: CC(=O)C([NH-])C(=O)OCS; 170.6
- CC(=O)C(N)C(=O)OC[S]: CC(=O)C(N)C(=O)OC[S-]; 278.7